# Computed bond dissociation enthalpies (gas phase, 298.15 K, some bonds left out, from a machine-learned potential, ±0.5 kcal/mol)

## CC(=O)CCOO

bond: radicals formed | bond dissociation enthalpy (kcal/mol)
- O-O: CC(=O)CC[O] + [OH] | 45.5
- C-O: [CH2]CC(C)=O + [O]O | 71.0
- C-C: C[C]=O + [CH2]COO | 85.2
- C-C: [CH3] + O=[C]CCOO | 85.9
- O-H: CC(=O)CCO[O] + [H] | 86.4
- C-H: CC(=O)[CH]COO + [H] | 93.3
- C-H: [CH2]C(=O)CCOO + [H] | 96.0

## CC(C)COC(=O)NCc1ccccc1

- C-H: CC(C)COC(=O)N[CH]c1ccccc1 + [H] | 82.6
- C-N: CC(C)COC([NH])=O + [CH2]c1ccccc1 | 83.7
- C-C: C[CH]C + [CH2]OC(=O)NCc1ccccc1 | 88.4
- C-C: [CH3] + C[CH]COC(=O)NCc1ccccc1 | 89.2
- C-O: [CH2]C(C)C + [O]C(=O)NCc1ccccc1 | 90.3
- C-C: [CH2]NC(=O)OCC(C)C + [c]1ccccc1 | 96.4
- C-H: C[C](C)COC(=O)NCc1ccccc1 + [H] | 97.6
- C-H: CC(C)[CH]OC(=O)NCc1ccccc1 + [H] | 98.4
- C-O: CC(C)C[O] + O=[C]NCc1ccccc1 | 99.5
- C-H: [CH2]C(C)COC(=O)NCc1ccccc1 + [H] | 101.8
- C-N: CC(C)CO[C]=O + [NH]Cc1ccccc1 | 101.8
- N-H: CC(C)COC(=O)[N]Cc1ccccc1 + [H] | 107.1
- C-H: CC(C)COC(=O)NCc1[c]cccc1 + [H] | 112.4
- C-H: CC(C)COC(=O)NCc1c[c]ccc1 + [H] | 112.5
- C-H: CC(C)COC(=O)NCc1cc[c]cc1 + [H] | 112.8

## COC(=O)c1ccc(Cc2ccccc2)cn1

- C-H: COC(=O)c1ccc([CH]c2ccccc2)cn1 + [H] | 82.5
- C-O: [CH3] + [O]C(=O)c1ccc(Cc2ccccc2)cn1 | 87.2
- C-C: [CH2]c1ccc(C(=O)OC)nc1 + [c]1ccccc1 | 90.1
- C-C: COC(=O)c1cc[c]cn1 + [CH2]c1ccccc1 | 91.9
- C-H: [CH2]OC(=O)c1ccc(Cc2ccccc2)cn1 + [H] | 99.0
- C-O: C[O] + O=[C]c1ccc(Cc2ccccc2)cn1 | 100.2
- C-C: CO[C]=O + [c]1ccc(Cc2ccccc2)cn1 | 100.6
- C-H: COC(=O)c1ccc(Cc2ccccc2)[c]n1 + [H] | 106.8
- C-H: COC(=O)c1ccc(Cc2[c]cccc2)cn1 + [H] | 112.6
- C-H: COC(=O)c1c[c]c(Cc2ccccc2)cn1 + [H] | 112.6
- C-H: COC(=O)c1ccc(Cc2c[c]ccc2)cn1 + [H] | 112.7
- C-H: COC(=O)c1ccc(Cc2cc[c]cc2)cn1 + [H] | 113.0
- C-H: COC(=O)c1[c]cc(Cc2ccccc2)cn1 + [H] | 114.5

## OCc1csnc1Cl

- C-O: [OH] + [CH2]c1csnc1Cl | 82.4
- C-H: O[CH]c1csnc1Cl + [H] | 84.1
- C-Cl: OCc1[c]nsc1 + [Cl] | 95.3
- C-C: [CH2]O + Clc1[c]csn1 | 104.9
- O-H: [O]Cc1csnc1Cl + [H] | 105.4
- C-H: OCc1[c]snc1Cl + [H] | 117.9